**Dissociation curves, calculated (isolated molecules, molecules kept rigid in the shapes that they have in contact, zero with the same shapes far apart, ±0.004 eV)**

C#C[S@@](C)=O and 2-pyridone (O=c1cccc[nH]1), S···O

{"distance_angstrom": 2.56, "interaction_energy_ev": -0.349}
{"distance_angstrom": 2.76, "interaction_energy_ev": -0.574}
{"distance_angstrom": 2.96, "interaction_energy_ev": -0.627}
{"distance_angstrom": 3.16, "interaction_energy_ev": -0.596}
{"distance_angstrom": 3.36, "interaction_energy_ev": -0.531}
{"distance_angstrom": 3.66, "interaction_energy_ev": -0.422}
{"distance_angstrom": 3.96, "interaction_energy_ev": -0.326}
{"distance_angstrom": 4.46, "interaction_energy_ev": -0.211}
{"distance_angstrom": 4.96, "interaction_energy_ev": -0.140}
{"distance_angstrom": 5.96, "interaction_energy_ev": -0.068}
{"distance_angstrom": 6.96, "interaction_energy_ev": -0.038}
{"distance_angstrom": 8.96, "interaction_energy_ev": -0.016}

NCC(=O)Br and hydrogen fluoride (F), N···H

{"distance_angstrom": 1.30, "interaction_energy_ev": -0.080}
{"distance_angstrom": 1.50, "interaction_energy_ev": -0.432}
{"distance_angstrom": 1.70, "interaction_energy_ev": -0.505}
{"distance_angstrom": 1.90, "interaction_energy_ev": -0.469}
{"distance_angstrom": 2.10, "interaction_energy_ev": -0.397}
{"distance_angstrom": 2.40, "interaction_energy_ev": -0.287}
{"distance_angstrom": 2.70, "interaction_energy_ev": -0.201}
{"distance_angstrom": 3.20, "interaction_energy_ev": -0.109}
{"distance_angstrom": 3.70, "interaction_energy_ev": -0.061}
{"distance_angstrom": 4.70, "interaction_energy_ev": -0.021}
{"distance_angstrom": 5.70, "interaction_energy_ev": -0.008}
{"distance_angstrom": 7.70, "interaction_energy_ev": -0.002}

CCC(C)(C)[SiH3] and methane (C), C···C

{"distance_angstrom": 3.55, "interaction_energy_ev": -0.019}
{"distance_angstrom": 3.75, "interaction_energy_ev": -0.044}
{"distance_angstrom": 3.95, "interaction_energy_ev": -0.050}
{"distance_angstrom": 4.15, "interaction_energy_ev": -0.047}
{"distance_angstrom": 4.35, "interaction_energy_ev": -0.041}
{"distance_angstrom": 4.65, "interaction_energy_ev": -0.031}
{"distance_angstrom": 4.95, "interaction_energy_ev": -0.022}
{"distance_angstrom": 5.45, "interaction_energy_ev": -0.013}
{"distance_angstrom": 5.95, "interaction_energy_ev": -0.007}
{"distance_angstrom": 6.95, "interaction_energy_ev": -0.003}
{"distance_angstrom": 7.95, "interaction_energy_ev": -0.002}
{"distance_angstrom": 9.95, "interaction_energy_ev": 0.000}